## Geometry (calculated, isolated molecules, Å, at the energy minimum)

47
C12H28N2O3SSi
H -2.71 2.04 2.75
C 0.98 3.79 -0.99
H -0.35 1.08 -2.75
C 3.42 2.61 0.41
O -3.44 -0.46 1.75
C 0.95 0.90 0.01
N -0.32 -3.31 0.69
H 0.29 -0.48 -2.21
H 3.38 2.48 -2.81
N -1.79 -0.36 -2.23
H -1.41 -2.06 -1.07
H -0.91 -2.42 2.52
H 1.19 -3.62 2.16
H -0.96 1.70 -0.54
C -1.90 1.59 2.17
C 1.08 -3.32 1.10
H 1.95 1.51 -3.15
H -1.95 -4.61 0.52
H 0.88 1.12 1.08
H 1.50 -2.33 0.98
H 0.54 4.12 -0.05
S -2.71 0.53 1.00
C -1.34 -0.30 0.14
H -3.03 -1.36 -0.85
H -0.37 -5.36 0.30
H 1.59 4.61 -1.38
H 1.63 -4.03 0.48
Si 2.01 2.25 -0.76
H -2.13 -2.44 1.23
H 3.32 0.80 -2.29
H -1.34 2.35 1.65
C -1.98 -1.13 -1.01
H -1.27 0.97 2.81
C -0.44 0.74 -0.58
C -1.07 -2.32 1.43
O -0.62 -1.02 1.11
C -0.49 0.27 -2.04
H -2.50 0.36 -2.26
O -3.40 1.35 0.04
C 2.72 1.71 -2.41
H -0.92 -4.94 1.93
H 4.09 3.37 0.01
H 3.05 2.96 1.38
H 4.02 1.71 0.59
H 1.49 -0.06 -0.05
C -0.92 -4.62 0.88
H 0.16 3.63 -1.70

Structure: CN(C)CO[C@]1(S(C)(=O)=O)CNC[C@@H]1C[Si](C)(C)C

13
C6H2F3NS
F 1.72 2.05 1.28
S -1.95 -0.49 -0.24
C 1.06 2.07 0.12
F 1.97 2.05 -0.86
C -0.24 -2.61 -0.01
H -1.82 1.96 -0.24
H -0.07 -4.87 0.03
N 0.59 -0.35 0.08
C -0.39 -1.20 -0.04
C -1.24 1.06 -0.16
C 0.10 0.92 0.01
C -0.16 -3.82 0.01
F 0.41 3.23 0.04

Structure: C#Cc1nc(C(F)(F)F)cs1

37
C11H21ClFNOSi
C 1.93 -2.87 -0.61
N -2.64 -1.26 -1.23
F 0.13 2.44 -1.86
C 1.68 -1.67 2.18
C -2.47 2.73 0.00
H -1.08 -2.50 0.83
H 1.40 -2.65 2.57
Si 1.14 -1.51 0.40
H -1.40 1.62 2.11
H -2.87 1.72 0.05
O 0.47 1.20 1.41
H -3.01 -1.37 -2.17
Cl 2.17 2.81 0.21
H 3.01 -2.84 -0.55
C 1.70 0.14 -0.32
H -1.16 -0.75 0.75
H -0.22 2.93 2.31
H -3.00 3.35 0.73
C -0.73 -1.63 0.26
C 1.02 1.40 0.15
H 1.60 -3.84 -0.23
H -0.66 -1.04 -1.82
H -0.56 3.73 0.15
H 3.07 -0.71 -1.68
H -1.10 -2.72 -1.56
C -0.20 1.82 -0.68
H 1.21 -0.91 2.80
C -1.24 -1.70 -1.17
H 2.98 1.14 -1.70
C -0.58 2.16 1.63
H 1.65 -2.81 -1.67
H -0.77 0.93 -0.92
H 2.76 -1.56 2.27
H -3.21 -1.83 -0.63
C -0.97 2.73 0.27
C 2.63 0.20 -1.29
H -2.68 3.13 -0.99

Structure: C=C([C@]1(Cl)OC[C@H](C)[C@H]1F)[Si](C)(C)CCN

37
C11H21ClFNOSi
H -0.36 -3.09 -2.69
O 0.31 0.34 1.22
H 0.03 1.73 2.68
C 1.14 -0.29 -2.16
C 1.91 1.50 0.07
H 1.99 0.36 -2.31
C -2.58 0.56 -0.90
C 1.28 0.12 0.25
C -0.41 -3.01 0.58
Si -0.82 -1.70 -0.68
C 0.65 -0.54 -0.94
H 3.03 2.75 3.13
C 0.87 1.22 2.21
N -3.74 1.27 -0.36
H 3.66 1.35 2.26
H -0.20 -2.56 1.55
H -1.72 1.22 -0.81
C -2.32 -0.71 -0.11
C 3.17 2.31 2.15
H -2.06 -3.16 -2.22
H 3.83 2.96 1.57
H 1.36 3.14 1.35
Cl 2.56 -1.02 0.92
H 0.72 -0.76 -3.04
H 1.30 2.04 -0.66
C 1.82 2.16 1.46
H -2.20 -0.46 0.94
H -1.25 -3.70 0.69
H -3.19 -1.37 -0.19
H 1.41 0.63 2.95
H -3.95 2.09 -0.92
H 0.46 -3.58 0.28
H -2.68 0.32 -1.97
H -4.56 0.67 -0.42
F 3.19 1.46 -0.43
C -1.20 -2.50 -2.33
H -1.45 -1.76 -3.10

Structure: C=C([C@]1(Cl)OC[C@@H](C)[C@H]1F)[Si](C)(C)CCN

34
C14H16N2O2
H -1.81 -3.52 -0.56
O -0.62 -1.77 -1.00
H 2.45 1.34 -0.59
C -1.51 -4.14 0.29
N 0.46 -1.62 2.37
O -1.79 -5.31 0.37
H -1.05 -5.15 2.65
C 0.56 -2.31 3.50
H 1.34 2.24 0.44
C 1.50 3.00 -1.57
C -0.61 -4.17 2.59
C 0.61 4.20 -1.34
C -0.89 2.33 -2.40
C 0.38 0.84 -0.87
C 1.48 1.85 -0.58
H -0.03 4.16 -0.47
C -0.95 1.53 -1.11
H -1.19 2.17 -0.25
H -1.74 0.78 -1.17
C -0.19 -1.35 0.07
H 2.46 3.22 -2.00
H 0.63 0.27 -1.77
C -0.17 -2.19 1.32
H 0.53 3.62 -3.45
H -1.81 2.90 -2.54
H 0.66 0.12 1.15
C -0.74 -3.46 1.39
C 0.30 3.25 -2.46
H 0.99 5.18 -1.58
H 0.16 -4.11 4.60
H -0.83 1.62 -3.23
H 1.07 -1.81 4.32
C 0.05 -3.59 3.66
N 0.31 -0.11 0.23

Structure: O=Cc1cccnc1C(=O)N[C@H]1CC[C@H]2C[C@H]2C1

16
C4H10S2
C -1.24 1.93 -0.39
C 0.18 -1.22 1.18
H -1.11 1.78 0.68
H -0.50 2.65 -0.75
H -0.70 -2.60 -0.53
H 2.08 -0.53 0.45
H 1.25 0.79 -1.47
C 1.04 -0.21 0.43
S 0.17 -2.88 0.45
H 0.82 -0.91 -1.59
C 0.64 0.00 -1.02
H 0.57 -1.36 2.19
H -0.85 -0.88 1.26
S -1.10 0.38 -1.30
H -2.23 2.32 -0.57
H 0.99 0.74 0.97

Structure: CSCCCS